## Geometry, computed (isolated molecules, Å, at the energy minimum)

53
C17H33NO2
H 3.8544 1.1387 -4.0195
C -1.1396 1.5933 1.2775
H -3.5225 -1.5246 2.0789
C -2.6789 -0.8674 2.3355
C 2.7551 1.4903 -2.1538
H 2.2031 2.3942 -1.8881
C 2.8391 1.3570 -3.6928
H -1.5373 -2.2118 -2.0248
H -0.1299 -3.6508 1.8084
H 0.3585 -2.0193 2.2753
C 0.2560 -1.3272 -2.8350
H -0.1644 0.9372 3.7384
H 0.2390 0.8096 -2.8123
H 1.5375 1.2574 1.8762
C -1.4675 -2.6733 3.1740
C 1.8783 0.2100 -4.0607
C -1.1633 -2.0722 0.7571
H -3.0845 0.0923 2.6497
H 2.5445 2.2872 -4.1765
O -1.9815 -1.3814 3.4471
C -0.7670 -1.5021 -1.7099
H 2.6362 -0.6029 -1.5932
C -0.4635 1.9714 3.5351
C 0.9891 0.0083 -2.8301
H 1.3002 0.4122 -4.9621
C 1.9716 0.2621 -1.6856
H -0.1874 1.9899 -0.6231
H 0.6537 -1.3520 -0.0896
H -1.2740 -0.5463 -1.5568
C 1.1324 2.2721 1.7823
C -1.8004 -0.7220 1.0958
H -2.1453 1.6782 1.6987
C -1.1553 2.1213 -0.1445
H 0.1219 2.6411 4.1628
C -0.1702 -1.9933 -0.3967
H 3.7348 1.5659 -1.6850
H 1.4929 0.4162 -0.7197
N -0.2769 2.3477 2.1404
H -2.4468 -0.4017 0.2681
H -1.5134 2.0830 3.8039
H 0.2505 -2.9912 -0.5542
H -2.3004 -3.3559 2.9542
H -1.8945 1.5817 -0.7351
H 1.6917 2.9293 2.4462
H -1.9878 -2.7384 0.4724
H 1.2888 2.6184 0.7634
C -0.4978 -2.6420 2.0090
H -0.9843 -3.0065 4.0899
H 2.4398 -0.7115 -4.2361
H 0.9900 -2.1399 -2.7994
O -0.7518 0.2103 1.2847
H -0.2571 -1.4206 -3.7959
H -1.4161 3.1781 -0.1446

Structure: C[C@@H](O[C@@H]1COCC[C@@H]1CCCC1CCCC1)N(C)C

41
C17H18N2O3S
C 0.0650 3.3220 -2.1118
H 1.0450 4.0981 -0.3643
C 1.9019 0.9490 3.0029
H -2.8926 -3.5071 0.7386
C 2.2819 0.1184 5.1347
C -2.8000 -2.9157 -0.1697
H 0.3822 -0.1911 4.0239
C -1.4977 -1.2304 1.1091
C 0.6851 0.8584 -1.1829
C 0.8986 -0.6173 -0.9919
S 3.5065 1.4729 3.3297
H -1.8947 0.1503 -0.0829
H 0.8209 -0.9619 0.0383
H -1.7253 -1.2414 -4.3212
H -1.5408 0.4879 -4.6569
C -0.2834 -0.2233 -3.0767
H 0.1042 -2.2314 -2.2615
O -1.8330 0.0466 0.8825
H -2.4293 -0.0435 -3.2318
H 0.5558 -0.4269 -3.7526
O -1.4523 -1.2983 -1.2979
C -1.5130 -2.1116 -0.1372
H 1.8925 -0.9085 -1.3438
C -1.5761 -0.2613 -3.8694
C -0.1653 -1.2282 -1.9223
H 2.0684 -0.4016 6.0550
H 4.3325 0.8120 5.5206
H -0.1984 4.3004 -2.4920
N 1.8069 1.8101 0.7752
C 0.0086 1.0871 -2.3812
C 1.0746 1.9480 -0.4133
N -0.3182 2.2777 -2.8652
H -0.6497 -2.7764 -0.0794
C 3.4719 0.7438 4.8765
H 0.1935 0.8827 1.6981
C 0.7579 3.2142 -0.9151
O -1.2375 -1.6358 2.2094
H -2.7966 -3.5755 -1.0339
C 1.2313 1.2169 1.7526
H -3.6553 -2.2462 -0.2462
C 1.3741 0.2369 4.0540

Structure: C[C@@H](O[C@@H]1Cc2c(/N=C/c3cccs3)ccnc2[C@@H]1C)C(=O)O